Isomers (computed, isolated molecules, 298.15 K, ±1.7 kJ/mol)

**C5H9NO4**

isomer,relative enthalpy (kJ/mol)
COC(=O)CC(=O)[C@@H](N)O,0.0
CO[C@@](O)(C=O)CC(N)=O,9.0
C=CC[C@@](O)(OC)[N+](=O)[O-],334.1

**C12H22F3N3O5S**

isomer,relative enthalpy (kJ/mol)
CS[C@@]1(N(C)CO/C(=N/O)NO)CC[C@H](CO)C[C@@H]1OC(F)(F)F,0.0
CS[C@@]1(N(C)CO/C(=N/O)NO)CC[C@H](CO)C[C@H]1OC(F)(F)F,9.8
CS[C@@]1(N(C)CO/C(=N\O)NO)CC[C@@H](CO)C[C@H]1OC(F)(F)F,10.8